## Calculated reaction enthalpies from bond strengths (gas phase, 298.15 K, bond dissociation enthalpies in kcal/mol, ±0.5 kcal/mol)

CC(=O)NC1CCCC(F)N1 + hydrogen ([H][H]) → acetamide (CC(N)=O) + FC1CCCCN1; broken N-C in CC(=O)NC1CCCC(F)N1 92.7, H-H in hydrogen ([H][H]) 104.1; formed N-H in acetamide (CC(N)=O) 111.6, C-H in FC1CCCCN1 93.6; ΔH 196.8 - 205.2 = -8.4 kcal/mol

CN(C)C1CCCC(C(N)=O)O1 + methane (C) → methylamine (CN) + CN(C)C1CCCC(C=O)O1; broken N-C in CN(C)C1CCCC(C(N)=O)O1 102.4, C-H in methane (C) 104.7; formed N-C in methylamine (CN) 84.2, C-H in CN(C)C1CCCC(C=O)O1 90.2; ΔH 207.1 - 174.4 = 32.7 kcal/mol